Conformers, computed (isolated molecules, atoms numbered as in the SMILES, hydrogens last, ±0.4 kJ/mol):

**CC(C)(C)c1n[nH]c(/C(N)=N/O)c1O**

{"conformer": "1", "shape": "C1-C2-C5-N6 -121°; N7-C8-C9-N10 -10°; C8-C9-N10-H25 -36°; C9-N11-O12-H27 179°; C8-C13-O14-H28 7°; hydrogen bond O14-H···N11 2.04 Å", "delta_e_kj_per_mol": 0.00}
{"conformer": "2", "shape": "C1-C2-C5-N6 1°; N7-C8-C9-N10 173°; C8-C9-N10-H25 166°; C9-N11-O12-H27 178°; C8-C13-O14-H28 179°", "delta_e_kj_per_mol": 6.97}
{"conformer": "3", "shape": "C1-C2-C5-N6 1°; N7-C8-C9-N10 -161°; C8-C9-N10-H25 46°; C9-N11-O12-H27 -179°; C8-C13-O14-H28 13°", "delta_e_kj_per_mol": 8.18}

**CC(C)(C)c1n[nH]c(/C(N)=N\O)c1O**

{"conformer": "1", "shape": "C1-C2-C5-N6 -121°; N7-C8-C9-N10 -21°; C8-C9-N10-H25 -180°; C9-N11-O12-H27 -178°; C8-C13-O14-H28 23°; hydrogen bond O14-H···O12 1.81 Å", "delta_e_kj_per_mol": 0.00}
{"conformer": "2", "shape": "C1-C2-C5-N6 119°; N7-C8-C9-N10 165°; C8-C9-N10-H25 -66°; C9-N11-O12-H27 -178°; C8-C13-O14-H28 -6°", "delta_e_kj_per_mol": 1.33}